Computed bond lengths and angles (isolated molecules, atoms numbered as in the SMILES, hydrogens last):

**C[C@](CNN)(OCCC(=O)O)[C@H]1CNC[C@@H]2CCCS[C@H]21**

| bond | length (Å) |
| --- | --- |
| C1-C2 | 1.522 |
| C2-C3 | 1.549 |
| C3-N4 | 1.446 |
| N4-N5 | 1.430 |
| C2-O6 | 1.440 |
| O6-C7 | 1.411 |
| C7-C8 | 1.510 |
| C8-C9 | 1.503 |
| C9=O10 | 1.206 |
| C9-O11 | 1.344 |
| C2-C12 | 1.546 |
| C12-C13 | 1.548 |
| C13-N14 | 1.455 |
| N14-C15 | 1.456 |
| C15-C16 | 1.546 |
| C16-C17 | 1.529 |
| C17-C18 | 1.521 |
| C18-C19 | 1.518 |
| C19-S20 | 1.806 |
| S20-C21 | 1.822 |
| C21-C12 | 1.547 |
| C21-C16 | 1.537 |
| C1-H22 | 1.089 |
| C1-H23 | 1.088 |
| C1-H24 | 1.086 |
| C3-H25 | 1.089 |
| C3-H26 | 1.094 |
| N4-H27 | 1.013 |
| N5-H28 | 1.011 |
| N5-H29 | 1.015 |
| C7-H30 | 1.092 |
| C7-H31 | 1.093 |
| C8-H32 | 1.089 |
| C8-H33 | 1.092 |
| O11-H34 | 0.966 |
| C12-H35 | 1.093 |
| C13-H36 | 1.099 |
| C13-H37 | 1.088 |
| N14-H38 | 1.011 |
| C15-H39 | 1.090 |
| C15-H40 | 1.101 |
| C16-H41 | 1.091 |
| C17-H42 | 1.096 |
| C17-H43 | 1.093 |
| C18-H44 | 1.093 |
| C18-H45 | 1.092 |
| C19-H46 | 1.093 |
| C19-H47 | 1.090 |
| C21-H48 | 1.092 |

| angle | value (degrees) |
| --- | --- |
| C1-C2-C3 | 112.5 |
| C1-C2-O6 | 112.9 |
| C1-C2-C12 | 112.7 |
| C3-C2-O6 | 106.4 |
| C3-C2-C12 | 107.7 |
| O6-C2-C12 | 104.1 |
| C2-C3-N4 | 118.5 |
| C3-N4-N5 | 113.5 |
| C2-O6-C7 | 119.4 |
| O6-C7-C8 | 106.1 |
| C7-C8-C9 | 112.0 |
| C8-C9-O10 | 125.7 |
| C8-C9-O11 | 112.0 |
| O10-C9-O11 | 122.2 |

**C[C@](CNN)(OCCC(=O)O)[C@H]1CNC[C@@H]2CCCS[C@@H]21**

| bond | length (Å) |
| --- | --- |
| C1-C2 | 1.525 |
| C2-C3 | 1.531 |
| C3-N4 | 1.451 |
| N4-N5 | 1.430 |
| C2-O6 | 1.443 |
| O6-C7 | 1.413 |
| C7-C8 | 1.516 |
| C8-C9 | 1.504 |
| C9=O10 | 1.203 |
| C9-O11 | 1.347 |
| C2-C12 | 1.547 |
| C12-C13 | 1.544 |
| C13-N14 | 1.454 |
| N14-C15 | 1.453 |
| C15-C16 | 1.529 |
| C16-C17 | 1.530 |
| C17-C18 | 1.525 |
| C18-C19 | 1.520 |
| C19-S20 | 1.804 |
| S20-C21 | 1.818 |
| C21-C12 | 1.543 |
| C21-C16 | 1.539 |
| C1-H22 | 1.088 |
| C1-H23 | 1.089 |
| C1-H24 | 1.090 |
| C3-H25 | 1.099 |
| C3-H26 | 1.089 |
| N4-H27 | 1.014 |
| N5-H28 | 1.015 |
| N5-H29 | 1.010 |
| C7-H30 | 1.090 |
| C7-H31 | 1.095 |
| C8-H32 | 1.091 |
| C8-H33 | 1.087 |
| O11-H34 | 0.965 |
| C12-H35 | 1.092 |
| C13-H36 | 1.086 |
| C13-H37 | 1.096 |
| N14-H38 | 1.012 |
| C15-H39 | 1.091 |
| C15-H40 | 1.094 |
| C16-H41 | 1.094 |
| C17-H42 | 1.094 |
| C17-H43 | 1.093 |
| C18-H44 | 1.092 |
| C18-H45 | 1.093 |
| C19-H46 | 1.092 |
| C19-H47 | 1.088 |
| C21-H48 | 1.094 |

| angle | value (degrees) |
| --- | --- |
| C1-C2-C3 | 108.7 |
| C1-C2-O6 | 112.0 |
| C1-C2-C12 | 112.2 |
| C3-C2-O6 | 107.6 |
| C3-C2-C12 | 112.0 |
| O6-C2-C12 | 104.2 |
| C2-C3-N4 | 110.8 |
| C3-N4-N5 | 109.6 |
| C2-O6-C7 | 117.0 |
| O6-C7-C8 | 106.8 |
| C7-C8-C9 | 112.2 |
| C8-C9-O10 | 125.5 |
| C8-C9-O11 | 111.6 |
| O10-C9-O11 | 122.9 |

**NC[C@H](CF)c1ccc(Cl)cc1**

| bond | length (Å) |
| --- | --- |
| N1-C2 | 1.458 |
| C2-C3 | 1.525 |
| C3-C4 | 1.517 |
| C4-F5 | 1.389 |
| C3-C6 | 1.510 |
| C6:C7 | 1.394 |
| C7:C8 | 1.390 |
| C8:C9 | 1.387 |
| C9-Cl10 | 1.731 |
| C9:C11 | 1.388 |
| C11:C12 | 1.389 |
| C12:C6 | 1.397 |
| N1-H13 | 1.010 |
| N1-H14 | 1.012 |
| C2-H15 | 1.098 |
| C2-H16 | 1.089 |
| C3-H17 | 1.092 |
| C4-H18 | 1.089 |
| C4-H19 | 1.091 |
| C7-H20 | 1.082 |
| C8-H21 | 1.080 |
| C11-H22 | 1.080 |
| C12-H23 | 1.082 |

| angle | value (degrees) |
| --- | --- |
| N1-C2-C3 | 109.7 |
| C2-C3-C4 | 111.3 |
| C2-C3-C6 | 111.9 |
| C4-C3-C6 | 109.6 |
| C3-C4-F5 | 109.9 |
| C3-C6-C7 | 120.6 |
| C3-C6-C12 | 121.1 |
| C7-C6-C12 | 118.3 |
| C6-C7-C8 | 121.3 |
| C7-C8-C9 | 119.1 |
| C8-C9-Cl10 | 119.6 |
| C8-C9-C11 | 121.0 |
| Cl10-C9-C11 | 119.5 |
| C9-C11-C12 | 119.2 |

**[N-]=[N+]=N[C@H]1CCC[C@@H]1C(N)=O**

| bond | length (Å) |
| --- | --- |
| N1=N2 | 1.134 |
| N2=N3 | 1.235 |
| N3-C4 | 1.479 |
| C4-C5 | 1.523 |
| C5-C6 | 1.525 |
| C6-C7 | 1.537 |
| C7-C8 | 1.538 |
| C8-C9 | 1.522 |
| C9-N10 | 1.361 |
| C9=O11 | 1.215 |
| C8-C4 | 1.549 |
| C4-H12 | 1.089 |
| C5-H13 | 1.094 |
| C5-H14 | 1.088 |
| C6-H15 | 1.091 |
| C6-H16 | 1.088 |
| C7-H17 | 1.087 |
| C7-H18 | 1.089 |
| C8-H19 | 1.093 |
| N10-H20 | 1.005 |
| N10-H21 | 1.004 |

| angle | value (degrees) |
| --- | --- |
| N1-N2-N3 | 174.2 |
| N2-N3-C4 | 113.9 |
| N3-C4-C5 | 116.3 |
| N3-C4-C8 | 113.7 |
| C5-C4-C8 | 104.4 |
| C4-C5-C6 | 101.8 |
| C5-C6-C7 | 103.8 |
| C6-C7-C8 | 105.5 |
| C7-C8-C9 | 114.1 |
| C7-C8-C4 | 105.5 |
| C9-C8-C4 | 111.3 |
| C8-C9-N10 | 113.9 |
| C8-C9-O11 | 123.5 |
| N10-C9-O11 | 122.6 |